Deprotonation enthalpies (calculated, gas phase, 298.15 K, from a machine-learned potential, ±0.6 kcal/mol)

CC(=O)c1cc(S)cc(C(=O)O)c1:

ion formed                      atom  deprotonation enthalpy (kcal/mol)
CC(=O)c1cc([S-])cc(C(=O)O)c1    S     328.9
CC(=O)c1cc(S)cc(C(=O)[O-])c1    O     331.2
[CH2-]C(=O)c1cc(S)cc(C(=O)O)c1  C     354.3

CC(C)(C)c1cc(C#N)cc(C(=O)O)c1:

ion formed                        atom  deprotonation enthalpy (kcal/mol)
CC(C)(C)c1cc(C#N)cc(C(=O)[O-])c1  O     331.0